# Electron affinities of radicals (calculated, gas phase, 298.15 K, from a machine-learned potential, ±0.6 kcal/mol)

radical,anion,electron affinity (kcal/mol)
COCCC[O],COCCC[O-],43.5
CC(=O)c1cccc(C(=O)[CH]C(C)(C)C)c1,CC(=O)c1cccc(C(=O)[CH-]C(C)(C)C)c1,54.5
[CH2]C(=O)c1cccc(C(=O)CC(C)(C)C)c1,[CH2-]C(=O)c1cccc(C(=O)CC(C)(C)C)c1,54.6